## Conformers, calculated (isolated molecules, atoms numbered as in the SMILES, hydrogens last, ±0.4 kJ/mol)

### O=C(COCO[C@]12CCCC[C@H]1OC2)N[C@H]1CCCC[C@H]1O

conformer	shape	ΔE (kJ/mol)
1	O1-C2-C3-O4 -155°; C2-C3-O4-C5 -153°; C3-O4-C5-O6 72°; O4-C5-O6-C7 84°; C5-O6-C7-C8 102°; hydrogen bond N15-H···O13 2.14 Å; hydrogen bond O22-H···O1 2.01 Å	0.00
2	O1-C2-C3-O4 -158°; C2-C3-O4-C5 93°; C3-O4-C5-O6 -173°; O4-C5-O6-C7 75°; C5-O6-C7-C8 156°; hydrogen bond O22-H···O13 1.98 Å	5.92
3	O1-C2-C3-O4 180°; C2-C3-O4-C5 -162°; C3-O4-C5-O6 63°; O4-C5-O6-C7 80°; C5-O6-C7-C8 -66°; hydrogen bond N15-H···O4 2.04 Å; hydrogen bond O22-H···O1 1.76 Å	10.92
4	O1-C2-C3-O4 -169°; C2-C3-O4-C5 88°; C3-O4-C5-O6 68°; O4-C5-O6-C7 90°; C5-O6-C7-C8 -171°	12.92
5	O1-C2-C3-O4 -167°; C2-C3-O4-C5 86°; C3-O4-C5-O6 64°; O4-C5-O6-C7 89°; C5-O6-C7-C8 80°	16.68

### O=C(COCO[C@]12CCCC[C@H]1OC2)N[C@@H]1CCCC[C@H]1O

conformer	shape	ΔE (kJ/mol)
1	O1-C2-C3-O4 175°; C2-C3-O4-C5 -83°; C3-O4-C5-O6 -172°; O4-C5-O6-C7 -75°; C5-O6-C7-C8 -171°; hydrogen bond N15-H···O13 1.96 Å; hydrogen bond O22-H···O1 1.89 Å	0.00
2	O1-C2-C3-O4 33°; C2-C3-O4-C5 -84°; C3-O4-C5-O6 -75°; O4-C5-O6-C7 -59°; C5-O6-C7-C8 -53°	9.04
3	O1-C2-C3-O4 -155°; C2-C3-O4-C5 -86°; C3-O4-C5-O6 101°; O4-C5-O6-C7 72°; C5-O6-C7-C8 44°; hydrogen bond N15-H···O6 1.93 Å; hydrogen bond O22-H···O1 1.90 Å	11.47
4	O1-C2-C3-O4 173°; C2-C3-O4-C5 164°; C3-O4-C5-O6 -176°; O4-C5-O6-C7 80°; C5-O6-C7-C8 -69°	13.80
5	O1-C2-C3-O4 179°; C2-C3-O4-C5 -177°; C3-O4-C5-O6 -66°; O4-C5-O6-C7 153°; C5-O6-C7-C8 -78°; hydrogen bond O22-H···O1 1.88 Å	15.97

### O=C(COCO[C@]12CCCC[C@@H]1OC2)N[C@H]1CCCC[C@H]1O

conformer	shape	ΔE (kJ/mol)
1	O1-C2-C3-O4 159°; C2-C3-O4-C5 -68°; C3-O4-C5-O6 -62°; O4-C5-O6-C7 133°; C5-O6-C7-C8 167°; O6 on C7 axial; C14 on C7 equatorial; O13 on C12 equatorial; N15 on C16 axial; O22 on C21 equatorial; hydrogen bond O22-H···O13 2.03 Å	0.00
2	O1-C2-C3-O4 170°; C2-C3-O4-C5 -82°; C3-O4-C5-O6 -176°; O4-C5-O6-C7 -84°; C5-O6-C7-C8 -172°; hydrogen bond N15-H···O13 1.96 Å; hydrogen bond O22-H···O1 1.77 Å	8.92
3	O1-C2-C3-O4 176°; C2-C3-O4-C5 171°; C3-O4-C5-O6 -158°; O4-C5-O6-C7 85°; C5-O6-C7-C8 179°; O6 on C7 axial; C14 on C7 equatorial; O13 on C12 equatorial; N15 on C16 axial; O22 on C21 equatorial	13.92
4	O1-C2-C3-O4 -157°; C2-C3-O4-C5 -81°; C3-O4-C5-O6 107°; O4-C5-O6-C7 91°; C5-O6-C7-C8 10°; O6 on C7 axial; C14 on C7 equatorial; O13 on C12 equatorial; N15 on C16 axial; O22 on C21 equatorial; hydrogen bond N15-H···O6 2.00 Å; hydrogen bond O22-H···O1 1.86 Å	14.60
5	O1-C2-C3-O4 -37°; C2-C3-O4-C5 -178°; C3-O4-C5-O6 67°; O4-C5-O6-C7 -149°; C5-O6-C7-C8 -72°; O6 on C7 axial; C14 on C7 equatorial; O13 on C12 equatorial; N15 on C16 axial; O22 on C21 equatorial; hydrogen bond O22-H···O1 1.96 Å	20.27

### O=C(COCO[C@]12CCCC[C@@H]1OC2)N[C@@H]1CCCC[C@H]1O

conformer	shape	ΔE (kJ/mol)
1	O1-C2-C3-O4 -156°; C2-C3-O4-C5 76°; C3-O4-C5-O6 67°; O4-C5-O6-C7 -147°; C5-O6-C7-C8 -72°; O6 on C7 axial; C14 on C7 equatorial; O13 on C12 equatorial; N15 on C16 equatorial; O22 on C21 equatorial	0.00
2	O1-C2-C3-O4 -158°; C2-C3-O4-C5 77°; C3-O4-C5-O6 65°; O4-C5-O6-C7 -145°; C5-O6-C7-C8 -76°; hydrogen bond O22-H···O1 2.01 Å	4.12
3	O1-C2-C3-O4 -153°; C2-C3-O4-C5 -100°; C3-O4-C5-O6 91°; O4-C5-O6-C7 -153°; C5-O6-C7-C8 -65°; hydrogen bond N15-H···O6 1.99 Å	6.36
4	O1-C2-C3-O4 -7°; C2-C3-O4-C5 78°; C3-O4-C5-O6 70°; O4-C5-O6-C7 61°; C5-O6-C7-C8 -123°; O6 on C7 axial; C14 on C7 equatorial; O13 on C12 equatorial; N15 on C16 equatorial; O22 on C21 equatorial; hydrogen bond O22-H···O1 1.93 Å	7.69
5	O1-C2-C3-O4 -178°; C2-C3-O4-C5 166°; C3-O4-C5-O6 -176°; O4-C5-O6-C7 83°; C5-O6-C7-C8 -160°; O6 on C7 axial; C14 on C7 equatorial; O13 on C12 equatorial; N15 on C16 equatorial; O22 on C21 equatorial	8.78